## Proton affinities of C#CCC(O)CO (computed, isolated molecules, 298.15 K, ±0.4 kcal/mol)

ion formed,atom,proton affinity (kcal/mol)
C#CCC(O)C[OH2+],O,197.4
C#CCC([OH2+])CO,O,196.6